Calculated tautomers (gas phase, 298.15 K, from a machine-learned potential, ±0.4 kcal/mol)

tautomer A	tautomer B	ΔH (A to B) (kcal/mol)	ΔG (A to B) (kcal/mol)
OC(O)=C1NC1Cc1ccccc1	O=C(O)C1NC1Cc1ccccc1	-39.8	-39.3
O=C(O)N=c1[nH]cns1	O=C(O)Nc1ncns1	-8.6	-8.9
O=C(O)N=c1nc[nH]s1	O=C(O)Nc1ncns1	-13.9	-14.6
OC(O)=Nc1ncns1	O=C(O)Nc1ncns1	-10.3	-10.9